# Computed reaction enthalpies from bond strengths (gas phase, 298.15 K, bond dissociation enthalpies in kJ/mol, machine-learned potential, ±2 kJ/mol)

N#Cc1ccc2c(C#N)c[nH]c2c1 + Cl (hydrogen chloride) → N#Cc1ccc2c(C#N)c(Cl)[nH]c2c1 + [H][H] (hydrogen); broken C-H in N#Cc1ccc2c(C#N)c[nH]c2c1 506, Cl-H in Cl (hydrogen chloride) 431; formed C-Cl in N#Cc1ccc2c(C#N)c(Cl)[nH]c2c1 426, H-H in [H][H] (hydrogen) 435; ΔH 937 - 861 = 76 kJ/mol

CSCNC(=O)NCS(C)(=O)=O + OO (hydrogen peroxide) → CS(=O)(=O)O + CSCNC(=O)NCO; broken S-C in CSCNC(=O)NCS(C)(=O)=O 282, O-O in OO (hydrogen peroxide) 210; formed S-O in CS(=O)(=O)O 378, C-O in CSCNC(=O)NCO 395; ΔH 492 - 773 = -281 kJ/mol

O=C(C=CCCO)CS + F (hydrogen fluoride) → FCS + O=CC=CCCO; broken C-C in O=C(C=CCCO)CS 321, F-H in F (hydrogen fluoride) 570; formed C-F in FCS 442, C-H in O=CC=CCCO 378; ΔH 891 - 820 = 71 kJ/mol